Computed bonds broken and formed (gas phase, 298.15 K, bond dissociation enthalpies in kJ/mol, ±3 kJ/mol)

CN(C)CC(=S)c1cccs1 + Cl (hydrogen chloride) -> Clc1cccs1 (2-chlorothiophene) + CN(C)CC=S: ΔH 87.8 kJ/mol
  broken: C-C in CN(C)CC(=S)c1cccs1 447.3, Cl-H in Cl (hydrogen chloride) 431.1
  formed: C-Cl in Clc1cccs1 (2-chlorothiophene) 409.4, C-H in CN(C)CC=S 381.2

CC(=O)Nc1cccc(C=CCC2CC2)c1 + ClCl (chlorine) -> Cl (hydrogen chloride) + CC(=O)Nc1cccc(C=CCC2(Cl)CC2)c1: ΔH -125.9 kJ/mol
  broken: H-C in CC(=O)Nc1cccc(C=CCC2CC2)c1 445.5, Cl-Cl in ClCl (chlorine) 242.0
  formed: H-Cl in Cl (hydrogen chloride) 431.1, C-Cl in CC(=O)Nc1cccc(C=CCC2(Cl)CC2)c1 382.3

C=C(c1ccc([N+](=O)[O-])cc1)C1CC1 + BrBr (bromine) -> C=C(Br)C1CC1 + O=[N+]([O-])c1ccc(Br)cc1: ΔH -2.2 kJ/mol
  broken: C-C in C=C(c1ccc([N+](=O)[O-])cc1)C1CC1 473.8, Br-Br in BrBr (bromine) 192.5
  formed: C-Br in C=C(Br)C1CC1 326.4, C-Br in O=[N+]([O-])c1ccc(Br)cc1 342.1

CC(C)(C)c1csc(-c2ccccc2)n1 + F (hydrogen fluoride) -> Fc1csc(-c2ccccc2)n1 + CC(C)C (isobutane): ΔH 68.2 kJ/mol
  broken: C-C in CC(C)(C)c1csc(-c2ccccc2)n1 435.4, F-H in F (hydrogen fluoride) 570.3
  formed: C-F in Fc1csc(-c2ccccc2)n1 532.6, C-H in CC(C)C (isobutane) 404.9